Reaction enthalpies from bond strengths, computed (gas phase, 298.15 K, bond dissociation enthalpies in kcal/mol, ±0.5 kcal/mol)

COc1cc(N)n[nH]1 + chlorine, ClCl → hydrogen chloride, Cl + COc1[nH]nc(N)c1Cl: ΔH -24.4 kcal/mol
  broken: H-C in COc1cc(N)n[nH]1 120.9, Cl-Cl in chlorine, ClCl 57.8
  formed: H-Cl in hydrogen chloride, Cl 103.0, C-Cl in COc1[nH]nc(N)c1Cl 100.1

CC(=O)CC=C=CCN + hydrogen peroxide, OO → NCC=C=CCO + acetic acid, CC(=O)O: ΔH -70.0 kcal/mol
  broken: C-C in CC(=O)CC=C=CCN 70.4, O-O in hydrogen peroxide, OO 50.1
  formed: C-O in NCC=C=CCO 81.2, C-O in acetic acid, CC(=O)O 109.3